Enthalpies of isomers, computed (isolated molecules, 298.15 K)

**C14H25FN2O4Si (±0.3 kcal/mol)**

| isomer | relative enthalpy (kcal/mol) |
| --- | --- |
| CCO[C@]1(O)[C@H](F)[C@@H](CCc2nnco2)[C@H]1OC[Si](C)(C)C | 3.4 |
| CCO[C@]1(O)[C@@H](F)[C@H](CCc2nnco2)[C@@H]1OC[Si](C)(C)C | 2.3 |
| CCO[C@]1(O)[C@@H](F)[C@H](CCc2nnco2)[C@H]1OC[Si](C)(C)C | 1.3 |
| CCO[C@]1(O)[C@H](F)[C@H](CCc2nnco2)[C@H]1OC[Si](C)(C)C | 0.0 |

**C15H16O (±0.7 kcal/mol)**

| isomer | relative enthalpy (kcal/mol) |
| --- | --- |
| C#CC/C=C\O[C@H](C=C)Cc1ccccc1 | 80.2 |
| C=C(C#CC)CO/C=C\Cc1ccccc1 | 73.5 |
| c1ccc(C[C@H]2CC[C@@H]2c2ccco2)cc1 | 32.1 |
| COCCc1cccc(-c2ccccc2)c1 | 12.1 |
| OCCc1cccc(Cc2ccccc2)c1 | 3.5 |
| OCc1cccc(CCc2ccccc2)c1 | 3.3 |
| CC(C)(C)c1cccc2ccc(C=O)cc12 | 0.0 |

**C13H14ClN5O5 (±0.3 kcal/mol)**

| isomer | relative enthalpy (kcal/mol) |
| --- | --- |
| C#C[C@]1(C(=O)O)NC[C@H]([C@@H](Cl)Nc2cnno2)[C@@]1(C(C)=O)C(N)=O | 9.3 |
| C#C[C@]1(C(=O)O)NC[C@H]([C@H](Cl)Nc2cnno2)[C@@]1(C(C)=O)C(N)=O | 8.4 |
| C#C[C@]1(C(=O)O)NC[C@H]([C@@H](Cl)Nc2cnno2)[C@]1(C(C)=O)C(N)=O | 4.4 |
| C#C[C@]1(C(=O)O)NC[C@@H]([C@H](Cl)Nc2cnno2)[C@]1(C(C)=O)C(N)=O | 0.0 |

**C10H17NO2 (±0.6 kcal/mol)**

| isomer | relative enthalpy (kcal/mol) |
| --- | --- |
| C=CO[C@H](/C=C\CC(C)=O)N(C)C | 55.8 |
| COC(CCC#N)(OC)C1CCC1 | 50.4 |
| CN(C)C(=O)/C=C\[C@H](O)C1CCC1 | 41.2 |
| CN(C)/C=C/C(=O)OCC1CCC1 | 40.0 |
| C=C(CO/C=C/C(C)C)NC(C)=O | 31.8 |
| C=C(CO/C=C/C(C)(C)C)C(N)=O | 28.7 |
| C=C(CO/C=C/C(N)=O)C(C)(C)C | 28.2 |
| C=CO[C@H](/C=C/C(C)(C)C)C(N)=O | 28.1 |
| CC(=O)N[C@H](C=O)/C=C/C(C)(C)C | 15.3 |
| CC(C)(C)CC(=O)C[C@H](O)CC#N | 10.3 |
| CC(=O)NCC(=O)/C=C/C(C)(C)C | 6.7 |
| CC(=O)O[C@H](CCC#N)C(C)(C)C | 0.0 |

**C10H13NO3S (±0.2 kcal/mol)**

| isomer | relative enthalpy (kcal/mol) |
| --- | --- |
| CS(=O)(=O)C/C(O)=C\c1ccc(N)cc1 | 2.0 |
| CS(=O)(=O)C/C(O)=C/c1ccc(N)cc1 | 0.0 |

**C6H12N2O4S (±0.2 kcal/mol)**

| isomer | relative enthalpy (kcal/mol) |
| --- | --- |
| CN(C)CC(=O)O/N=C\S(C)(=O)=O | 2.0 |
| CN(C)CC(=O)O/N=C/S(C)(=O)=O | 0.0 |

**C9H11ClFN (±0.5 kcal/mol)**

| isomer | relative enthalpy (kcal/mol) |
| --- | --- |
| FCCC[C@H](Cl)c1ccncc1 | 4.9 |
| NC[C@H](CF)c1ccc(Cl)cc1 | 4.2 |
| NC[C@H](F)Cc1ccc(Cl)cc1 | 0.0 |

**C8H14N2O2 (±0.2 kcal/mol)**

| isomer | relative enthalpy (kcal/mol) |
| --- | --- |
| C=CCCNC(=O)[C@H](N)[C@H]1CO1 | 0.4 |
| C=CCCNC(=O)[C@H](N)[C@@H]1CO1 | 0.0 |